Bonds broken and formed, calculated (isolated molecules, 298.15 K, bond dissociation enthalpies in kJ/mol, from a machine-learned potential, ±1.8 kJ/mol)

CC(N)N=O + BrBr → CC(Br)N=O + NBr; broken C-N in CC(N)N=O 251, Br-Br in BrBr 192; formed C-Br in CC(Br)N=O 159, N-Br in NBr 218; ΔH 443 - 377 = 66 kJ/mol